Computed reaction enthalpies from bond strengths (gas phase, 298.15 K, bond dissociation enthalpies in kJ/mol, ±1.9 kJ/mol)

O=CCCCCF + hydrogen bromide, Br → FCCBr + propanal, CCC=O; broken C-C in O=CCCCCF 378.1, Br-H in hydrogen bromide, Br 364.7; formed C-Br in FCCBr 292.8, C-H in propanal, CCC=O 425.4; ΔH 742.8 - 718.2 = 24.6 kJ/mol